Geometry, calculated (gas phase, Å, at the energy minimum)

NCc1ccc(CCl)o1, C6H8ClNO

Rotational constants (GHz): 2.433, 0.798, 0.653

17
C6H8ClNO
C 1.9872 1.4146 -1.2124
H 2.1904 1.5161 -2.2727
C -0.0991 0.0097 -1.8321
H -0.1782 0.2033 -2.8872
C -0.9547 -0.8026 -1.0215
C -0.4641 -0.7360 0.2428
H -0.5725 0.3010 2.7567
N -1.3380 -0.3239 2.5391
C -0.9012 -1.3044 1.5473
H -1.7190 -1.9969 1.3535
O 0.6429 0.0610 0.2708
H -2.0703 0.2533 2.1456
C 0.8484 0.5089 -0.9994
H -1.8190 -1.3613 -1.3344
H -0.0877 -1.8836 1.9847
Cl 1.6580 3.0704 -0.5860
H 2.8768 1.0703 -0.6947

NCc1ccc(CN)o1, C6H10N2O

Rotational constants (GHz): 3.194, 0.998, 0.835

19
C6H10N2O
H 2.4168 2.2916 -0.5945
H 2.4061 -0.5191 -1.3821
H -0.7673 1.2518 -2.4463
C -0.6408 0.7819 -1.4867
C 1.9561 0.4740 -1.3926
C -1.6573 0.4489 -0.5312
H -1.7852 -2.6267 1.1454
H -2.7176 0.6118 -0.6156
H 1.9626 0.8165 -2.4262
H -0.9587 -0.2578 2.6372
O 0.3227 -0.1692 0.2832
C -1.0225 -0.1216 0.5231
N -1.3158 -2.1696 1.9168
H -2.5429 -0.4838 1.9223
C -1.4868 -0.7211 1.8034
H -0.3348 -2.4012 1.8289
C 0.5389 0.3859 -0.9472
N 2.8098 1.3590 -0.6004
H 2.8167 1.0485 0.3625

NCc1ccc(S)o1, C5H7NOS

Rotational constants (GHz): 3.831, 1.008, 0.839

15
C5H7NOS
C -0.1593 -0.2972 0.3549
H 0.0310 3.6986 -0.8067
C 0.6293 -1.1263 1.3078
H 2.4737 -0.9661 0.4605
C -1.5698 0.7009 -1.0619
N 1.8554 -1.7067 0.7649
C -1.3941 -0.4242 -0.1969
H -0.0144 -1.9300 1.6623
C -0.4255 1.4279 -0.9781
H 0.8999 -0.5252 2.1764
S 0.1001 2.8446 -1.8372
H -2.4243 0.9507 -1.6647
H 1.6377 -2.2523 -0.0594
H -2.0923 -1.2197 -0.0037
O 0.4526 0.8253 -0.1185

NCc1ccc([SiH3])o1, C5H9NOSi

Rotational constants (GHz): 3.702, 0.975, 0.814

17
C5H9NOSi
H 2.9894 -0.8558 0.1020
C 2.0877 0.9455 -0.2104
C -1.1803 0.1201 1.3402
N 2.9027 -0.1852 -0.6510
H -2.2702 -2.2548 -1.5581
C 0.7297 0.5927 0.2886
C 0.1345 0.6550 1.5080
H 2.6157 1.4688 0.5851
O -0.1263 0.0551 -0.6221
H 0.5801 1.0358 2.4101
H 2.4329 -0.6660 -1.4070
C -1.3037 -0.2374 0.0305
H -3.1764 -0.0774 -1.9777
H 1.9982 1.6383 -1.0471
Si -2.6961 -0.9927 -0.9262
H -3.7758 -1.2533 0.0424
H -1.9422 0.0113 2.0927